Geometry and vibrations, calculated (isolated molecules, Å, at the energy minimum)

C#CC/C=C/C=C/C=C/Cl, C9H9Cl:

19
C#CC/C=C/C=C/C=C/Cl C9H9Cl
H -0.26 -2.57 -0.22
C 1.33 1.25 2.59
C -0.51 -1.72 -0.84
H -2.08 -2.64 -1.96
C 1.62 2.48 3.03
H -0.51 -2.73 -2.72
C 0.70 1.01 1.32
H 0.45 1.87 0.71
C -1.17 -2.06 -2.15
H 0.66 -1.09 1.48
Cl 2.37 2.76 4.55
H 1.40 3.38 2.48
H -0.48 0.36 -1.03
H 1.58 0.39 3.21
H -2.02 0.89 -4.26
C -1.50 -0.91 -2.98
C -1.78 0.05 -3.66
C 0.41 -0.23 0.86
C -0.23 -0.49 -0.41

Frequencies (harmonic, cm-1): 51, 52, 77, 114, 161, 193, 216, 279, 285, 322, 351, 378, 478, 526, 646, 655, 674, 764, 806, 859, 883, 886, 937, 964, 978, 1023, 1048, 1161, 1172, 1212, 1238, 1259, 1313, 1325, 1334, 1342, 1374, 1471, 1621, 1674, 1701, 2180, 3030, 3059, 3142, 3151, 3152, 3163, 3175, 3211, 3463
Zero-point energy: 92.2 kcal/mol
Entropy at 298.15 K (vibrations below 60 cm^-1 counted as 60): 442.7 J/(mol K)
Rotational constants (GHz): 4.654, 0.266, 0.252

C#CC/C=C/C=C\C=C/Cl, C9H9Cl:

19
C#CC/C=C/C=C\C=C/Cl C9H9Cl
H 2.38 0.24 1.53
H 0.32 3.18 -2.77
C -3.15 -2.00 -0.43
C 0.62 0.07 0.40
H -1.78 -0.52 -0.81
C 0.91 2.79 -1.97
C -2.00 -1.37 -0.18
Cl -3.70 -3.38 0.45
H 0.73 -1.46 1.91
C -1.05 -1.73 0.86
H 2.55 2.63 0.76
H -3.83 -1.69 -1.21
C 1.79 0.64 0.71
H 0.05 0.48 -0.42
H 3.38 1.58 -0.36
C 0.11 -1.09 1.11
C 1.58 2.37 -1.07
C 2.39 1.84 0.03
H -1.31 -2.58 1.47

Frequencies (harmonic, cm-1): 40, 53, 59, 130, 165, 179, 194, 282, 323, 345, 387, 507, 523, 646, 652, 660, 701, 719, 771, 782, 840, 890, 937, 964, 979, 1015, 1032, 1052, 1156, 1224, 1238, 1262, 1292, 1337, 1354, 1374, 1453, 1471, 1602, 1665, 1699, 2179, 3030, 3060, 3152, 3157, 3177, 3188, 3195, 3233, 3463
Zero-point energy: 92.6 kcal/mol
Entropy at 298.15 K (vibrations below 60 cm^-1 counted as 60): 440.0 J/(mol K)
Rotational constants (GHz): 2.895, 0.358, 0.319

C#CC/C=C/C=C\C=C\Cl, C9H9Cl:

19
C#CC/C=C/C=C\C=C\Cl C9H9Cl
H -0.68 2.33 -2.20
Cl 2.74 0.31 -3.98
C 1.17 -2.64 1.98
C -0.92 1.23 -0.43
C 0.84 0.79 -2.14
C -0.30 1.51 -1.60
C -0.91 -1.11 2.64
C 1.39 1.13 -3.31
H 2.00 -3.25 1.72
C -1.22 -0.04 1.64
H 1.26 -0.04 -1.59
H 0.28 -0.47 0.26
H -2.07 0.60 1.89
H -0.71 -0.64 3.61
C -0.56 0.18 0.49
H 1.03 1.95 -3.92
H -1.77 1.85 -0.15
C 0.23 -1.95 2.29
H -1.79 -1.74 2.79

Frequencies (harmonic, cm-1): 42, 48, 110, 120, 148, 181, 216, 245, 304, 324, 370, 428, 470, 634, 647, 654, 662, 742, 812, 842, 865, 892, 944, 964, 982, 1012, 1048, 1053, 1170, 1233, 1238, 1261, 1291, 1316, 1349, 1367, 1447, 1472, 1608, 1666, 1700, 2179, 3030, 3060, 3151, 3152, 3172, 3179, 3197, 3209, 3462
Zero-point energy: 92.4 kcal/mol
Entropy at 298.15 K (vibrations below 60 cm^-1 counted as 60): 440.4 J/(mol K)
Rotational constants (GHz): 1.815, 0.406, 0.332

C#CC/C=C/C=C/C=C/N, C9H11N:

21
C#CC/C=C/C=C/C=C/N C9H11N
C 1.82 3.77 -1.69
C 1.52 3.63 -0.53
N -1.58 -4.71 -0.52
C -0.95 -2.45 0.14
H -2.05 -4.82 0.36
H -1.23 -2.64 1.17
C 1.16 3.46 0.88
H 0.65 1.26 -0.70
H 0.31 1.97 2.25
C -0.38 -1.17 -0.19
C 0.58 2.11 1.21
H -0.10 -1.00 -1.22
H 0.45 4.24 1.16
C -1.13 -3.42 -0.78
C 0.38 1.11 0.34
H 2.05 3.63 1.49
H -0.46 -0.32 1.74
H -0.84 -3.24 -1.81
H -2.07 -5.14 -1.27
C -0.19 -0.17 0.70
H 2.08 3.90 -2.71

Frequencies (harmonic, cm-1): 37, 60, 78, 124, 160, 196, 201, 272, 307, 312, 324, 359, 392, 484, 541, 573, 641, 649, 675, 768, 831, 875, 884, 930, 961, 974, 1020, 1042, 1059, 1134, 1163, 1204, 1232, 1237, 1309, 1316, 1331, 1334, 1362, 1400, 1474, 1641, 1663, 1698, 1715, 2178, 3027, 3055, 3133, 3139, 3144, 3148, 3155, 3173, 3465, 3569, 3678
Zero-point energy: 108.4 kcal/mol
Entropy at 298.15 K (vibrations below 60 cm^-1 counted as 60): 444.9 J/(mol K)
Rotational constants (GHz): 4.401, 0.369, 0.341

C#CC/C=C/C=C\C=C/N, C9H11N:

21
C#CC/C=C/C=C\C=C/N C9H11N
C -2.24 0.55 -0.84
C -0.22 -0.81 -1.12
C 1.01 -1.23 -0.75
H -4.07 1.11 0.09
H -2.66 0.09 -1.73
H -0.66 -1.24 -2.02
H -1.61 3.11 2.87
H 1.48 -1.98 -1.38
H 4.78 -1.97 0.10
C 1.75 -0.80 0.41
C -3.11 1.57 -0.17
N 3.79 -2.07 -0.03
C -2.53 2.18 1.02
C 3.01 -1.19 0.70
H 3.55 -2.17 -1.00
H -0.61 0.64 0.46
H -3.35 2.36 -0.89
C -2.04 2.67 2.00
C -1.02 0.17 -0.43
H 3.48 -0.84 1.61
H 1.28 -0.13 1.12

Frequencies (harmonic, cm-1): 39, 51, 62, 142, 160, 191, 213, 275, 290, 324, 389, 404, 521, 560, 602, 642, 649, 657, 702, 744, 776, 824, 888, 946, 963, 970, 994, 1006, 1051, 1087, 1144, 1207, 1237, 1261, 1288, 1318, 1340, 1361, 1403, 1472, 1491, 1625, 1658, 1696, 1702, 2178, 3028, 3057, 3143, 3148, 3165, 3178, 3190, 3212, 3464, 3584, 3690
Zero-point energy: 109.2 kcal/mol
Entropy at 298.15 K (vibrations below 60 cm^-1 counted as 60): 440.3 J/(mol K)
Rotational constants (GHz): 2.852, 0.490, 0.420

C#CC/C=C/C=C/C=C\OC(F)(F)F, C10H9F3O:

23
C#CC/C=C/C=C/C=C\OC(F)(F)F C10H9F3O
H -0.08 -3.21 3.71
C -0.82 2.66 -1.77
F 0.14 3.47 -4.22
C 1.34 -3.45 2.20
H -0.58 -4.24 2.40
H 3.50 -3.66 1.54
C -0.52 0.68 -0.33
H -2.06 -0.09 0.87
F 2.13 3.28 -3.41
H -1.82 -2.05 2.31
H -2.32 1.89 -0.59
H -1.41 3.47 -2.19
C -1.03 -0.20 0.55
C -0.27 -1.29 1.12
C -0.78 -2.16 2.00
H 0.77 -1.40 0.81
O 0.49 2.57 -2.21
C 2.49 -3.55 1.84
F 0.76 4.74 -2.61
C -0.05 -3.31 2.62
C 0.87 3.51 -3.10
C -1.29 1.77 -0.89
H 0.51 0.58 -0.65

Frequencies (harmonic, cm-1): 10, 32, 36, 69, 98, 111, 144, 167, 192, 238, 290, 295, 324, 409, 430, 431, 478, 514, 576, 626, 639, 646, 657, 677, 738, 754, 782, 883, 885, 909, 920, 964, 970, 1023, 1044, 1072, 1151, 1181, 1209, 1227, 1239, 1264, 1277, 1320, 1326, 1332, 1335, 1371, 1443, 1472, 1646, 1701, 1711, 2180, 3029, 3059, 3141, 3150, 3164, 3176, 3193, 3236, 3464
Zero-point energy: 104.4 kcal/mol
Entropy at 298.15 K (vibrations below 60 cm^-1 counted as 60): 507.3 J/(mol K)
Rotational constants (GHz): 1.519, 0.188, 0.173